Calculated deprotonation enthalpies (isolated molecules, 298.15 K, ±2 kJ/mol)

COC(=O)C(N)C(=O)OCC=O:

ion formed: atom, deprotonation enthalpy (kJ/mol)
- COC(=O)[C-](N)C(=O)OCC=O: C, 1430.1
- COC(=O)C(N)C(=O)O[CH-]C=O: C, 1465.8
- COC(=O)C([NH-])C(=O)OCC=O: N, 1575.5

CSCOc1cccc(N)c1:

- CSCOc1cccc([NH-])c1: N, 1521.6

C#CCN(C)C(=O)CC(C)=O:

- C#CCN(C)C(=O)[CH-]C(C)=O: C, 1446.9
- C#CCN(C)C(=O)CC([CH2-])=O: C, 1492.3
- [C-]#CCN(C)C(=O)CC(C)=O: C, 1521.8

C=CC1CCCC(C(=O)O)N1:

- C=CC1CCCC(C(=O)[O-])N1: O, 1417.7
- C=CC1CCC[C-](C(=O)O)N1: C, 1530.1